Conformers, calculated (isolated molecules, atoms numbered as in the SMILES, hydrogens last, ±0.1 kcal/mol)

**CC(=O)N[C@@H]1[C@@H]2[C@H](Br)CC[C@@]2(O)OC[C@@H]1S(C)(=O)=O**

conformer: shape | relative energy (kcal/mol)
1: C1-C2-N4-C5 -180°; C2-N4-C5-C6 -137°; C10-C11-O12-H31 63°; C14-C15-S16-C17 178°; N4 on C5 axial; C7 on C6 equatorial; C10 on C11 equatorial; O12 on C11 axial; S16 on C15 equatorial; hydrogen bond N4-H···O12 2.06 Å | 0.00
2: C1-C2-N4-C5 176°; C2-N4-C5-C6 -135°; C10-C11-O12-H31 63°; C14-C15-S16-C17 178°; N4 on C5 axial; C7 on C6 equatorial; C10 on C11 equatorial; O12 on C11 axial; S16 on C15 equatorial; hydrogen bond N4-H···O12 2.06 Å | 0.11
3: C1-C2-N4-C5 174°; C2-N4-C5-C6 -133°; C10-C11-O12-H31 63°; C14-C15-S16-C17 178°; N4 on C5 axial; C7 on C6 equatorial; C10 on C11 equatorial; O12 on C11 axial; S16 on C15 equatorial; hydrogen bond N4-H···O12 2.06 Å | 0.16
4: C1-C2-N4-C5 167°; C2-N4-C5-C6 -122°; C10-C11-O12-H31 63°; C14-C15-S16-C17 -82°; N4 on C5 axial; C7 on C6 equatorial; C10 on C11 equatorial; O12 on C11 axial; S16 on C15 equatorial; hydrogen bond N4-H···O12 2.00 Å | 2.96
5: C1-C2-N4-C5 -173°; C2-N4-C5-C6 -103°; C10-C11-O12-H31 -66°; C14-C15-S16-C17 72°; N4 on C5 axial; C7 on C6 equatorial; C10 on C11 equatorial; O12 on C11 axial; S16 on C15 equatorial | 4.36

**CC(=O)N[C@@H]1[C@@H]2[C@@H](C=O)CCCO[C@@H]2N[C@@H]2CCCC[C@@]12B(O)O**

1: C1-C2-N4-C5 178°; C2-N4-C5-C6 -79°; C6-C7-C8-O9 -138°; C20-C21-B22-O23 61°; C21-B22-O23-H50 170°; N4 on C5 equatorial; C7 on C6 axial; O13 on C14 equatorial; C17 on C16 equatorial; C20 on C21 equatorial; B22 on C21 axial; N15 on C16 equatorial; B22 on C21 axial; C5 on C21 equatorial; hydrogen bond N4-H···O23 2.02 Å | 0.00
2: C1-C2-N4-C5 179°; C2-N4-C5-C6 -78°; C6-C7-C8-O9 -137°; C20-C21-B22-O23 -124°; C21-B22-O23-H50 179°; N4 on C5 equatorial; C7 on C6 axial; O13 on C14 equatorial; C17 on C16 equatorial; C20 on C21 equatorial; B22 on C21 axial; N15 on C16 equatorial; B22 on C21 axial; C5 on C21 equatorial; hydrogen bond N4-H···O24 2.08 Å | 0.58

**CC(=O)N[C@@H]1[C@@H]2[C@H](C=O)CCCO[C@H]2N[C@H]2CCCC[C@@]21B(O)O**

1: C1-C2-N4-C5 20°; C2-N4-C5-C6 -130°; C6-C7-C8-O9 136°; C20-C21-B22-O23 -37°; C21-B22-O23-H50 6°; N4 on C5 axial; C7 on C6 equatorial; O13 on C14 equatorial; C17 on C16 equatorial; C20 on C21 equatorial; B22 on C21 axial; N15 on C16 equatorial; B22 on C21 axial; C5 on C21 equatorial; hydrogen bond O24-H···N15 1.92 Å | 0.00
2: C1-C2-N4-C5 171°; C2-N4-C5-C6 -115°; C6-C7-C8-O9 119°; C20-C21-B22-O23 -96°; C21-B22-O23-H50 173°; N4 on C5 axial; C7 on C6 equatorial; O13 on C14 equatorial; C17 on C16 equatorial; C20 on C21 equatorial; B22 on C21 axial; N15 on C16 equatorial; B22 on C21 axial; C5 on C21 equatorial | 1.41
3: C1-C2-N4-C5 168°; C2-N4-C5-C6 -130°; C6-C7-C8-O9 -134°; C20-C21-B22-O23 -99°; C21-B22-O23-H50 174°; N4 on C5 axial; C7 on C6 equatorial; O13 on C14 equatorial; C17 on C16 equatorial; C20 on C21 equatorial; B22 on C21 axial; N15 on C16 equatorial; B22 on C21 axial; C5 on C21 equatorial | 3.05
4: C1-C2-N4-C5 -177°; C2-N4-C5-C6 -127°; C6-C7-C8-O9 134°; C20-C21-B22-O23 -50°; C21-B22-O23-H50 -178°; N4 on C5 axial; C7 on C6 equatorial; O13 on C14 equatorial; C17 on C16 equatorial; C20 on C21 equatorial; B22 on C21 axial; N15 on C16 equatorial; B22 on C21 axial; C5 on C21 equatorial; hydrogen bond N15-H···O24 2.25 Å | 6.20
5: C1-C2-N4-C5 177°; C2-N4-C5-C6 -118°; C6-C7-C8-O9 142°; C20-C21-B22-O23 -106°; C21-B22-O23-H50 175° | 9.66